## Conformers (computed, isolated molecules, atoms numbered as in the SMILES, hydrogens last, ±0.1 kcal/mol)

### Nc1ccc(/C=N\C(=O)COC(F)(F)F)cc1

conformer: shape | energy above the lowest (kcal/mol)
1: H18-N1-C2-C3 -160°; C4-C5-C6-N7 -164°; C6-N7-C8-O9 -99°; N7-C8-C10-O11 171°; C8-C10-O11-C12 97° | 0.00
2: H18-N1-C2-C3 -160°; C4-C5-C6-N7 -167°; C6-N7-C8-O9 -99°; N7-C8-C10-O11 -29°; C8-C10-O11-C12 176° | 0.05
3: H18-N1-C2-C3 -23°; C4-C5-C6-N7 -165°; C6-N7-C8-O9 -99°; N7-C8-C10-O11 -31°; C8-C10-O11-C12 170° | 0.09
4: H18-N1-C2-C3 -23°; C4-C5-C6-N7 -169°; C6-N7-C8-O9 -98°; N7-C8-C10-O11 -33°; C8-C10-O11-C12 120° | 0.42

### COc1c(O)n[nH]c1NP(C)C

1: C1-O2-C3-C4 -65°; C3-C4-O5-H16 -180°; N7-C8-N9-P10 -15°; C8-N9-P10-C11 -109° | 0.00
2: C1-O2-C3-C4 -58°; C3-C4-O5-H16 -179°; N7-C8-N9-P10 -90°; C8-N9-P10-C11 -34° | 0.06
3: C1-O2-C3-C4 -63°; C3-C4-O5-H16 -179°; N7-C8-N9-P10 7°; C8-N9-P10-C11 123° | 0.11
4: C1-O2-C3-C4 62°; C3-C4-O5-H16 179°; N7-C8-N9-P10 -27°; C8-N9-P10-C11 -102° | 0.11
5: C1-O2-C3-C4 -91°; C3-C4-O5-H16 -12°; N7-C8-N9-P10 -16°; C8-N9-P10-C11 -105° | 2.51